# Enthalpies of isomers (computed, isolated molecules, 298.15 K)

## C10H15NO3S2 (±1.1 kJ/mol)

| isomer | ΔH relative to the lowest isomer listed (kJ/mol) |
| --- | --- |
| NC(=O)OC(=O)[C@@H]1CCS[C@@H]2CCSC[C@H]21 | 0.0 |
| NC(=O)OC(=O)[C@@H]1CCS[C@H]2CCSC[C@H]21 | 5.3 |
| NC(=O)OC(=O)[C@@H]1CCS[C@H]2CCSC[C@@H]21 | 5.8 |
| NC(=O)OC(=O)[C@@H]1CCS[C@@H]2CCSC[C@@H]21 | 7.0 |

## C15H12O2 (±3 kJ/mol)

| isomer | ΔH relative to the lowest isomer listed (kJ/mol) |
| --- | --- |
| Cc1ccc(C(=O)C(=O)c2ccccc2)cc1 | 0.0 |
| O=C(Cc1ccccc1)C(=O)c1ccccc1 | 11.5 |
| OCc1cc2ccc(-c3ccccc3)cc2o1 | 11.6 |
| COc1ccc2cc(-c3ccccc3)oc2c1 | 34.2 |
| O=C=C(Cc1ccccc1)Oc1ccccc1 | 148.0 |

## C5H7N3O2 (±0.8 kJ/mol)

| isomer | ΔH relative to the lowest isomer listed (kJ/mol) |
| --- | --- |
| OCn1cncc1/C=N/O | 0.0 |
| OCn1cncc1/C=N\O | 19.5 |